Tautomeric equilibria, calculated (isolated molecules, 298.15 K, from a machine-learned potential, ±0.016 eV)

tautomer A: tautomer B; ΔH (A to B) (eV); ΔG (A to B) (eV)
ONc1nnco1: ON=c1[nH]nco1; 0.046; 0.041
CCCC=C=CC(C)=O: C=C(O)C=C=CCCC; 0.484; 0.524